Molecules in contact, computed (gas phase, best geometry found, against the relaxed molecules far apart, machine-learned potential, ±0.004 eV):

| pair | energy gained on contact (eV) |
| --- | --- |
| C#CSC with Clc1ccccc1 | 0.183 |
| C/C=C/C[SiH3] with CNC(C)=O | 0.230 |
| O/N=C/F with Cl | 0.253 |
| F with CP | 0.274 |
| CN with C#N | 0.306 |
| N with Br | 0.327 |

20
C#CSC and Clc1ccccc1, energy gained on contact 0.183 eV
C -2.462 -0.477 2.546
C -2.570 -0.121 1.395
S -2.737 0.424 -0.189
C -1.784 -0.848 -1.051
H -2.387 -0.801 3.554
H -1.738 -0.531 -2.091
H -2.284 -1.808 -0.976
H -0.779 -0.901 -0.641
Cl 0.373 2.378 -2.320
C 0.970 1.280 -1.120
C 0.594 1.453 0.205
C 1.046 0.546 1.156
C 1.868 -0.514 0.784
C 2.242 -0.666 -0.547
C 1.794 0.232 -1.510
H -0.056 2.270 0.478
H 0.743 0.665 2.186
H 2.213 -1.217 1.527
H 2.883 -1.484 -0.841
H 2.071 0.123 -2.548

8
O/N=C/F and Cl, energy gained on contact 0.253 eV
O 0.863 -0.449 0.868
N -0.056 0.189 0.039
C -0.252 1.374 0.421
F -1.103 2.115 -0.264
H 0.934 -1.325 0.470
H 0.212 1.862 1.267
Cl -0.160 -2.494 -1.558
H -0.438 -1.271 -1.242